Proton affinities (computed, isolated molecules, 298.15 K, machine-learned potential, ±0.02 eV)

CN=NCS(C)(=O)=O

{"ion_formed": "CN=NCS(C)(=O)=[OH+]", "atom": "O", "proton_affinity_ev": 8.365}

N#CCCCS

{"ion_formed": "[NH+]#CCCCS", "atom": "N", "proton_affinity_ev": 8.352}
{"ion_formed": "N#CCCC[SH2+]", "atom": "S", "proton_affinity_ev": 8.195}

NCCSCCN

{"ion_formed": "NCCSCC[NH3+]", "atom": "N", "proton_affinity_ev": 10.256}

C=CC1CCN(CO)C1

{"ion_formed": "C=CC1CC[NH+](CO)C1", "atom": "N", "proton_affinity_ev": 9.907}

c1cc2nscc2nn1

{"ion_formed": "c1cc2nscc2n[nH+]1", "atom": "N", "proton_affinity_ev": 9.531}
{"ion_formed": "c1cc2nscc2[nH+]n1", "atom": "N", "proton_affinity_ev": 9.347}
{"ion_formed": "c1cc2[nH+]scc2nn1", "atom": "N", "proton_affinity_ev": 8.841}

c1ncc(C2CO2)o1

{"ion_formed": "c1[nH+]cc(C2CO2)o1", "atom": "N", "proton_affinity_ev": 9.182}

CCNc1nnc[nH]1

{"ion_formed": "CCNc1[nH]cn[nH+]1", "atom": "N", "proton_affinity_ev": 10.056}
{"ion_formed": "CCNc1n[nH+]c[nH]1", "atom": "N", "proton_affinity_ev": 9.933}
{"ion_formed": "CC[NH2+]c1nnc[nH]1", "atom": "N", "proton_affinity_ev": 8.849}